Conformers (calculated, gas phase, atoms numbered as in the SMILES, hydrogens last, ±0.1 kcal/mol)

**CC(C)[C@H](N)c1cnccc1OC(=O)c1ccn[nH]1**

conformer: shape | ΔE (kcal/mol)
1: C1-C2-C4-N5 -173°; C2-C4-N5-H28 176°; C2-C4-C6-C7 -97°; C10-C11-O12-C13 -94°; C11-O12-C13-O14 6° | 0.00
2: C1-C2-C4-N5 178°; C2-C4-N5-H28 -177°; C2-C4-C6-C7 -113°; C10-C11-O12-C13 -59°; C11-O12-C13-O14 -1° | 0.41
3: C1-C2-C4-N5 65°; C2-C4-N5-H28 178°; C2-C4-C6-C7 -96°; C10-C11-O12-C13 -68°; C11-O12-C13-O14 -3° | 1.48
4: C1-C2-C4-N5 -61°; C2-C4-N5-H28 -60°; C2-C4-C6-C7 -115°; C10-C11-O12-C13 -65°; C11-O12-C13-O14 -3° | 1.54
5: C1-C2-C4-N5 -58°; C2-C4-N5-H28 84°; C2-C4-C6-C7 -104°; C10-C11-O12-C13 -40°; C11-O12-C13-O14 125°; hydrogen bond N19-H···N5 1.94 Å | 1.94

**CC(C)[C@H](N[C@H]1CCCC[C@H]1C(=O)OC1CCCC1)c1ccc[nH]1**

1: C1-C2-C4-N5 65°; C2-C4-N5-C6 168°; C4-N5-C6-C7 -176°; C10-C11-C12-O13 95°; C11-C12-O14-C15 -177°; N5 on C6 equatorial; C12 on C11 axial | 0.00
2: C1-C2-C4-N5 -180°; C2-C4-N5-C6 -177°; C4-N5-C6-C7 94°; C10-C11-C12-O13 -4°; C11-C12-O14-C15 180°; N5 on C6 axial; C12 on C11 equatorial | 2.37
3: C1-C2-C4-N5 63°; C2-C4-N5-C6 174°; C4-N5-C6-C7 168°; C10-C11-C12-O13 48°; C11-C12-O14-C15 -176°; N5 on C6 equatorial; C12 on C11 axial | 3.31
4: C1-C2-C4-N5 178°; C2-C4-N5-C6 100°; C4-N5-C6-C7 57°; C10-C11-C12-O13 -12°; C11-C12-O14-C15 173°; N5 on C6 axial; C12 on C11 equatorial | 5.76
5: C1-C2-C4-N5 -84°; C2-C4-N5-C6 68°; C4-N5-C6-C7 61°; C10-C11-C12-O13 -103°; C11-C12-O14-C15 -177°; N5 on C6 equatorial; C12 on C11 axial | 5.79

**CC(C)[C@H](N[C@H]1CCCC[C@@H]1C(=O)OC1CCCC1)c1ccc[nH]1**

1: C1-C2-C4-N5 -176°; C2-C4-N5-C6 177°; C4-N5-C6-C7 155°; C10-C11-C12-O13 -67°; C11-C12-O14-C15 -174°; N5 on C6 equatorial; C12 on C11 equatorial; hydrogen bond N24-H···O13 2.03 Å | 0.00
2: C1-C2-C4-N5 -54°; C2-C4-N5-C6 176°; C4-N5-C6-C7 164°; C10-C11-C12-O13 -38°; C11-C12-O14-C15 -180° | 4.01
3: C1-C2-C4-N5 62°; C2-C4-N5-C6 165°; C4-N5-C6-C7 -58°; C10-C11-C12-O13 -107°; C11-C12-O14-C15 -175°; N5 on C6 equatorial; C12 on C11 equatorial | 4.25
4: C1-C2-C4-N5 168°; C2-C4-N5-C6 154°; C4-N5-C6-C7 82°; C10-C11-C12-O13 155°; C11-C12-O14-C15 -174°; hydrogen bond N5-H···O13 2.23 Å | 5.01
5: C1-C2-C4-N5 64°; C2-C4-N5-C6 164°; C4-N5-C6-C7 169°; C10-C11-C12-O13 -87°; C11-C12-O14-C15 -178° | 6.15

**CC(C)[C@H](N[C@@H]1CCCC[C@@H]1C(=O)OC1CCCC1)c1ccc[nH]1**

1: C1-C2-C4-N5 -172°; C2-C4-N5-C6 69°; C4-N5-C6-C7 -109°; C10-C11-C12-O13 142°; C11-C12-O14-C15 -175°; N5 on C6 axial; C12 on C11 equatorial | 0.00
2: C1-C2-C4-N5 62°; C2-C4-N5-C6 154°; C4-N5-C6-C7 -83°; C10-C11-C12-O13 146°; C11-C12-O14-C15 179°; N5 on C6 axial; C12 on C11 equatorial | 0.07
3: C1-C2-C4-N5 -174°; C2-C4-N5-C6 128°; C4-N5-C6-C7 -80°; C10-C11-C12-O13 -28°; C11-C12-O14-C15 176°; N5 on C6 axial; C12 on C11 equatorial | 0.78
4: C1-C2-C4-N5 -179°; C2-C4-N5-C6 54°; C4-N5-C6-C7 -167°; C10-C11-C12-O13 -41°; C11-C12-O14-C15 173°; N5 on C6 equatorial; C12 on C11 axial | 2.16

**CC(C)[C@](NN)(OC(=O)c1[nH]cnc1/C=C/C(N)=O)[N+](=O)[O-]**

1: C1-C2-C4-N5 58°; C2-C4-N5-N6 177°; C4-N5-N6-H31 27°; C2-C4-O7-C8 -156°; C4-O7-C8-O9 -15°; hydrogen bond N6-H···O9 2.06 Å | 0.00
2: C1-C2-C4-N5 -91°; C2-C4-N5-N6 42°; C4-N5-N6-H31 -152°; C2-C4-O7-C8 -173°; C4-O7-C8-O9 -6°; hydrogen bond N5-H···O9 2.14 Å | 0.79
3: C1-C2-C4-N5 -64°; C2-C4-N5-N6 -87°; C4-N5-N6-H31 85°; C2-C4-O7-C8 -169°; C4-O7-C8-O9 1° | 3.71
4: C1-C2-C4-N5 85°; C2-C4-N5-N6 -161°; C4-N5-N6-H31 36°; C2-C4-O7-C8 -61°; C4-O7-C8-O9 6° | 3.82
5: C1-C2-C4-N5 48°; C2-C4-N5-N6 61°; C4-N5-N6-H31 90°; C2-C4-O7-C8 -84°; C4-O7-C8-O9 -2° | 4.14

**CC(C)[C@H](NO)O[C@H](N)[Si](C)(C)c1ncncn1**

1: C1-C2-C4-N5 -174°; C2-C4-N5-O6 168°; C4-N5-O6-H28 -124°; C2-C4-O7-C8 -161°; C4-O7-C8-N9 -94°; hydrogen bond N9-H···O6 2.10 Å | 0.00
2: C1-C2-C4-N5 58°; C2-C4-N5-O6 170°; C4-N5-O6-H28 -125°; C2-C4-O7-C8 -154°; C4-O7-C8-N9 -97°; hydrogen bond N9-H···O6 2.13 Å | 0.14
3: C1-C2-C4-N5 -180°; C2-C4-N5-O6 82°; C4-N5-O6-H28 121°; C2-C4-O7-C8 -172°; C4-O7-C8-N9 -104° | 1.07
4: C1-C2-C4-N5 -180°; C2-C4-N5-O6 82°; C4-N5-O6-H28 132°; C2-C4-O7-C8 -158°; C4-O7-C8-N9 84°; hydrogen bond O6-H···N14 2.10 Å | 1.38
5: C1-C2-C4-N5 -176°; C2-C4-N5-O6 -63°; C4-N5-O6-H28 125°; C2-C4-O7-C8 -155°; C4-O7-C8-N9 -72°; hydrogen bond N5-H···N9 2.21 Å | 2.16